Computed conformers (gas phase, atoms numbered as in the SMILES, hydrogens last, ±0.004 eV)

OB(O)[C@@H]1OCN[C@]2(CCc3nnn[nH]3)CCNC[C@H]12

conformer	shape	relative energy (eV)
1	H21-O1-B2-O3 -179°; O1-B2-O3-H22 180°; O1-B2-C4-O5 178°; N7-C8-C9-C10 -56°; C8-C9-C10-C11 77°; B2 on C4 equatorial; C9 on C8 axial; C16 on C8 equatorial; C19 on C20 axial; N7 on C8 axial; C9 on C8 equatorial; C4 on C20 equatorial; hydrogen bond O3-H···O5 2.12 Å	0.000
2	H21-O1-B2-O3 -179°; O1-B2-O3-H22 -1°; O1-B2-C4-O5 -4°; N7-C8-C9-C10 -53°; C8-C9-C10-C11 -83°; hydrogen bond O1-H···O5 2.13 Å; hydrogen bond N7-H···N18 2.17 Å	0.095
3	H21-O1-B2-O3 -1°; O1-B2-O3-H22 180°; O1-B2-C4-O5 179°; N7-C8-C9-C10 -44°; C8-C9-C10-C11 -173°; hydrogen bond O3-H···O5 2.14 Å	0.101
4	H21-O1-B2-O3 -1°; O1-B2-O3-H22 -3°; O1-B2-C4-O5 -4°; N7-C8-C9-C10 176°; C8-C9-C10-C11 -82°; B2 on C4 equatorial; C9 on C8 axial; C16 on C8 equatorial; C19 on C20 axial; N7 on C8 axial; C9 on C8 equatorial; C4 on C20 equatorial	0.423

OB(O)[C@@H]1SCN[C@@H]2CCNCS[C@@H]21

conformer	shape	relative energy (eV)
1	H15-O1-B2-O3 -176°; O1-B2-O3-H16 169°; O1-B2-C4-S5 -63°; B2 on C4 equatorial; C9 on C8 equatorial; S13 on C14 axial	0.000
2	H15-O1-B2-O3 -176°; O1-B2-O3-H16 -177°; O1-B2-C4-S5 17°; B2 on C4 equatorial; C9 on C8 equatorial; S13 on C14 axial	0.088
3	H15-O1-B2-O3 179°; O1-B2-O3-H16 3°; O1-B2-C4-S5 -21°; B2 on C4 equatorial; C9 on C8 equatorial; S13 on C14 axial	0.117
4	H15-O1-B2-O3 -2°; O1-B2-O3-H16 4°; O1-B2-C4-S5 -3°; B2 on C4 equatorial; C9 on C8 equatorial; S13 on C14 axial	0.128
5	H15-O1-B2-O3 -171°; O1-B2-O3-H16 -175°; O1-B2-C4-S5 25°; B2 on C4 equatorial; C9 on C8 equatorial; S13 on C14 axial	0.350

OB(O)[C@@H]1c2ocnc2N(C/N=C/c2ncn[nH]2)[C@H]1F

conformer	shape	relative energy (eV)
1	H21-O1-B2-O3 0°; O1-B2-O3-H22 -178°; O1-B2-C4-C5 153°; C9-N10-C11-N12 59°; N10-C11-N12-C13 129°	0.000
2	H21-O1-B2-O3 1°; O1-B2-O3-H22 -2°; O1-B2-C4-C5 100°; C9-N10-C11-N12 118°; N10-C11-N12-C13 -1°	0.137
3	H21-O1-B2-O3 0°; O1-B2-O3-H22 -1°; O1-B2-C4-C5 122°; C9-N10-C11-N12 68°; N10-C11-N12-C13 -3°	0.141
4	H21-O1-B2-O3 1°; O1-B2-O3-H22 -1°; O1-B2-C4-C5 -25°; C9-N10-C11-N12 57°; N10-C11-N12-C13 -105°	0.168